# Computed tautomeric equilibria (isolated molecules, 298.15 K, ±0.3 kcal/mol)

tautomer A: tautomer B; ΔH (A to B) (kcal/mol); ΔG (A to B) (kcal/mol)
C=Cc1ccn[nH]1: C=Cc1cc[nH]n1; -0.6; -0.4
C=Cc1ccn[nH]1: CC=C1C=CN=N1; 20.1; 20.2
C=CC1CC1CC(=O)O: C=CC1CC1C=C(O)O; 24.1; 23.8
C=NOC(=O)COC: C=NOC(O)=COC; 21.3; 20.8
ONc1ccc[nH]1: ONC1=NC=CC1; 7.4; 8.0
ONc1ccc[nH]1: O=NC1CC=CN1; 21.4; 21.9